## Proton affinities, calculated (gas phase, 298.15 K, from a machine-learned potential, ±2 kJ/mol)

### CN(C)CCCCCC=O

ion formed,atom,proton affinity (kJ/mol)
C[NH+](C)CCCCCC=O,N,1005.5

### CN(C)CCCCCCN

ion formed,atom,proton affinity (kJ/mol)
C[NH+](C)CCCCCCN,N,1025.5
CN(C)CCCCCC[NH3+],N,1004.6

### CN(C)CCCCCCl

ion formed,atom,proton affinity (kJ/mol)
C[NH+](C)CCCCCCl,N,987.1

### CN(C)CCCCCS(C)(=O)=O

ion formed,atom,proton affinity (kJ/mol)
C[NH+](C)CCCCCS(C)(=O)=O,N,1032.8
CN(C)CCCCCS(C)(=O)=[OH+],O,847.2